Bond dissociation enthalpy by substituent (computed, gas phase, 298.15 K, from a machine-learned potential, ±2 kJ/mol)

substituent,molecule,product,bond dissociation enthalpy (kJ/mol)
hydroxymethyl,O=Cc1cccc(CO)c1,O=Cc1[c]ccc(CO)c1 + [H],475
vinyl,C=Cc1cccc(C=O)c1,C=Cc1cc[c]c(C=O)c1 + [H],476
trifluoromethyl,O=Cc1cccc(C(F)(F)F)c1,O=Cc1[c]ccc(C(F)(F)F)c1 + [H],477
nitro,O=Cc1cccc([N+](=O)[O-])c1,O=Cc1[c]ccc([N+](=O)[O-])c1 + [H],479
chloro,O=Cc1cccc(Cl)c1,O=Cc1[c]ccc(Cl)c1 + [H],484

substituent,molecule,product,bond dissociation enthalpy (kJ/mol)
tert-butyl,CC(C)(C)C1CN1,CC(C)(C)C1C[N]1 + [H],395
4-methoxyphenyl,COc1ccc(C2CN2)cc1,COc1ccc(C2C[N]2)cc1 + [H],396
4-fluorophenyl,Fc1ccc(C2CN2)cc1,Fc1ccc(C2C[N]2)cc1 + [H],398
formyl,O=CC1CN1,O=CC1C[N]1 + [H],404
acetyl,CC(=O)C1CN1,CC(=O)C1C[N]1 + [H],406